Calculated tautomers (isolated molecules, 298.15 K, from a machine-learned potential, ±2 kJ/mol)

tautomer A	tautomer B	ΔH (A to B) (kJ/mol)	ΔG (A to B) (kJ/mol)	B at equilibrium (%)
CC(=O)Oc1cccc(C(=O)O)c1	C=C(O)Oc1cccc(C(=O)O)c1	102.7	104.6	<1